Computed positions (Å), relaxed molecules. Atoms in the order of the SMILES, hydrogens last

atom,x (Å),y (Å),z (Å)
O1,0.091,-3.266,0.036
C2,0.388,-1.881,0.161
C3,-0.480,-1.379,1.317
C4,-0.183,0.049,1.677
C5,0.805,0.351,2.613
C6,1.128,1.667,2.923
C7,0.449,2.694,2.282
Cl8,0.839,4.339,2.662
C9,-0.540,2.425,1.346
C10,-0.849,1.103,1.050
C11,0.117,-1.121,-1.114
C12,-1.039,-1.378,-1.851
C13,-1.323,-0.636,-2.992
C14,-0.456,0.373,-3.403
C15,0.700,0.629,-2.674
C16,0.984,-0.118,-1.536
H17,0.546,-3.596,-0.742
H18,1.440,-1.742,0.433
H19,-0.298,-2.032,2.172
H20,-1.525,-1.495,1.028
H21,1.328,-0.453,3.115
H22,1.889,1.898,3.653
H23,-1.057,3.238,0.860
H24,-1.612,0.889,0.314
H25,-1.709,-2.163,-1.528
H26,-2.220,-0.843,-3.559
H27,-0.678,0.952,-4.289
H28,1.378,1.409,-2.991
H29,1.881,0.086,-0.965

Bonds of each atom but hydrogen, with their lengths:
O1: C2 1.422, H17 0.960
C2: O1 1.422, C3 1.530, C11 1.509, H18 1.095
C3: C2 1.530, C4 1.502, H19 1.091, H20 1.090
C4: C3 1.502, C5 1.394, C10 1.396
C5: C4 1.394, C6 1.390, H21 1.083
C6: C5 1.390, C7 1.388, H22 1.080
C7: C6 1.388, Cl8 1.733, C9 1.388
Cl8: C7 1.733
C9: C7 1.388, C10 1.390, H23 1.079
C10: C4 1.396, C9 1.390, H24 1.082
C11: C2 1.509, C12 1.395, C16 1.391
C12: C11 1.395, C13 1.390, H25 1.081
C13: C12 1.390, C14 1.392, H26 1.081
C14: C13 1.392, C15 1.390, H27 1.081
C15: C14 1.390, C16 1.391, H28 1.081
C16: C11 1.391, C15 1.391, H29 1.083

Aromatic bonds: C4:C5, C4:C10, C5:C6, C6:C7, C7:C9, C9:C10, C11:C12, C11:C16, C12:C13, C13:C14, C14:C15, C15:C16

SMILES: O[C@H](Cc1ccc(Cl)cc1)c1ccccc1

---

atom,x (Å),y (Å),z (Å)
O1,-1.655,0.190,2.181
C2,-0.675,-0.358,1.752
C3,-0.484,-1.822,1.634
C4,-1.454,-2.672,1.992
B5,-1.292,-4.222,1.873
O6,-0.109,-4.720,1.427
O7,-2.287,-5.098,2.197
O8,0.428,0.300,1.312
C9,0.333,1.721,1.316
O10,-0.331,2.200,0.195
C11,0.348,2.203,-0.998
C12,-0.248,2.943,-2.017
C13,0.360,3.014,-3.260
C14,1.563,2.352,-3.497
C15,2.143,1.613,-2.477
C16,1.541,1.525,-1.222
H17,0.463,-2.168,1.243
H18,-2.369,-2.223,2.368
H19,-0.116,-5.678,1.383
H20,-3.090,-4.671,2.496
H21,1.362,2.073,1.351
H22,-0.244,2.045,2.174
H23,-1.177,3.453,-1.812
H24,-0.105,3.591,-4.048
H25,2.036,2.409,-4.466
H26,3.071,1.085,-2.650
H27,1.988,0.915,-0.453

Bonds of each atom but hydrogen, with their lengths:
O1: C2 1.202
C2: O1 1.202, C3 1.481, O8 1.358
C3: C2 1.481, C4 1.338, H17 1.081
C4: C3 1.338, B5 1.563, H18 1.086
B5: C4 1.563, O6 1.359, O7 1.365
O6: B5 1.359, H19 0.959
O7: B5 1.365, H20 0.957
O8: C2 1.358, C9 1.424
C9: O8 1.424, O10 1.388, H21 1.088, H22 1.084
O10: C9 1.388, C11 1.373
C11: O10 1.373, C12 1.393, C16 1.390
C12: C11 1.393, C13 1.386, H23 1.079
C13: C12 1.386, C14 1.393, H24 1.082
C14: C13 1.393, C15 1.387, H25 1.080
C15: C14 1.387, C16 1.395, H26 1.082
C16: C11 1.390, C15 1.395, H27 1.079

Double bonds: O1=C2, C3=C4
Aromatic bonds: C11:C12, C11:C16, C12:C13, C13:C14, C14:C15, C15:C16

SMILES: O=C(/C=C/B(O)O)OCOc1ccccc1

---

atom,x (Å),y (Å),z (Å)
C1,0.541,-1.495,2.675
O2,-0.072,-0.392,2.046
C3,-1.046,-0.804,1.118
C4,-1.640,0.448,0.509
F5,-2.643,0.049,-0.364
C6,-0.646,1.306,-0.223
O7,0.019,0.491,-1.193
C8,0.931,1.142,-1.940
C9,1.593,0.216,-2.915
O10,1.175,2.313,-1.810
H11,1.038,-2.137,1.943
H12,1.279,-1.102,3.368
H13,-0.192,-2.090,3.225
H14,-1.842,-1.374,1.608
H15,-0.605,-1.422,0.331
H16,-2.100,1.056,1.290
H17,-1.152,2.128,-0.724
H18,0.080,1.710,0.481
H19,2.326,-0.389,-2.385
H20,2.097,0.802,-3.677
H21,0.863,-0.453,-3.362

Bonds of each atom but hydrogen, with their lengths:
C1: O2 1.410, H11 1.093, H12 1.086, H13 1.093
O2: C1 1.410, C3 1.407
C3: O2 1.407, C4 1.514, H14 1.095, H15 1.094
C4: C3 1.514, F5 1.388, C6 1.503, H16 1.091
F5: C4 1.388
C6: C4 1.503, O7 1.431, H17 1.088, H18 1.089
O7: C6 1.431, C8 1.347
C8: O7 1.347, C9 1.499, O10 1.203
C9: C8 1.499, H19 1.088, H20 1.085, H21 1.086
O10: C8 1.203

Double bond: C8=O10

SMILES: COC[C@H](F)COC(C)=O

---

atom,x (Å),y (Å),z (Å)
C1,3.657,1.764,-0.675
P2,2.809,0.756,0.608
C3,2.489,-0.762,-0.379
C4,1.189,1.565,0.537
C5,0.050,1.038,0.992
O6,0.016,-0.210,1.542
C7,-1.295,-0.704,1.799
C8,-2.074,-0.951,0.550
C9,-3.318,-0.478,0.234
C10,-3.772,-0.922,-1.039
C11,-2.853,-1.714,-1.664
S12,-1.446,-1.930,-0.715
H13,3.788,2.783,-0.310
H14,4.646,1.346,-0.859
H15,3.100,1.788,-1.613
H16,1.871,-1.444,0.201
H17,3.442,-1.248,-0.586
H18,1.984,-0.535,-1.319
H19,1.134,2.579,0.161
H20,-0.898,1.562,0.957
H21,-1.139,-1.620,2.363
H22,-1.848,0.000,2.428
H23,-3.886,0.162,0.894
H24,-4.724,-0.657,-1.471
H25,-2.924,-2.171,-2.637

Bonds of each atom but hydrogen, with their lengths:
C1: P2 1.839, H13 1.090, H14 1.089, H15 1.091
P2: C1 1.839, C3 1.839, C4 1.812
C3: P2 1.839, H16 1.088, H17 1.090, H18 1.091
C4: P2 1.812, C5 1.335, H19 1.083
C5: C4 1.335, O6 1.364, H20 1.084
O6: C5 1.364, C7 1.424
C7: O6 1.424, C8 1.493, H21 1.087, H22 1.094
C8: C7 1.493, C9 1.368, S12 1.718
C9: C8 1.368, C10 1.423, H23 1.081
C10: C9 1.423, C11 1.365, H24 1.078
C11: C10 1.365, S12 1.711, H25 1.077
S12: C8 1.718, C11 1.711

Double bond: C4=C5
Aromatic bonds: C8:C9, C8:S12, C9:C10, C10:C11, C11:S12

SMILES: CP(C)/C=C\OCc1cccs1